Bond dissociation enthalpies, calculated (gas phase, 298.15 K, some bonds left out, ±1.9 kJ/mol):

O=C1OCC1Br

| bond | radicals formed | bond dissociation enthalpy (kJ/mol) |
| --- | --- | --- |
| C-Br | O=C1[CH]CO1 + bromine atom ([Br]) | 276 |
| C-H | O=C1O[CH]C1Br + hydrogen atom ([H]) | 421 |
| C-H | O=C1OC[C]1Br + hydrogen atom ([H]) | 400 |

CC(C)c1coc(N)c1

| bond | radicals formed | bond dissociation enthalpy (kJ/mol) |
| --- | --- | --- |
| C-C | methyl radical ([CH3]) + C[CH]c1coc(N)c1 | 322 |
| C-C | isopropyl radical (C[CH]C) + Nc1c[c]co1 | 451 |
| C-N | CC(C)c1c[c]oc1 + amino radical ([NH2]) | 463 |
| C-H | [CH2]C(C)c1coc(N)c1 + hydrogen atom ([H]) | 426 |
| C-H | C[C](C)c1coc(N)c1 + hydrogen atom ([H]) | 360 |
| C-H | CC(C)c1[c]oc(N)c1 + hydrogen atom ([H]) | 505 |
| N-H | CC(C)c1coc([NH])c1 + hydrogen atom ([H]) | 328 |
| C-H | CC(C)c1[c]c(N)oc1 + hydrogen atom ([H]) | 503 |

C1Cc2[nH]nnc21

| bond | radicals formed | bond dissociation enthalpy (kJ/mol) |
| --- | --- | --- |
| C-H | [CH]1Cc2[nH]nnc21 + hydrogen atom ([H]) | 405 |
| C-H | [CH]1Cc2nn[nH]c21 + hydrogen atom ([H]) | 392 |
| N-H | C1CC2=C1[N]N=N2 + hydrogen atom ([H]) | 427 |

C1NC2SCCC2CO1

| bond | radicals formed | bond dissociation enthalpy (kJ/mol) |
| --- | --- | --- |
| C-H | [CH]1NC2SCCC2CO1 + hydrogen atom ([H]) | 393 |
| N-H | C1[N]C2SCCC2CO1 + hydrogen atom ([H]) | 410 |
| C-H | C1N[C]2SCCC2CO1 + hydrogen atom ([H]) | 380 |
| C-H | [CH]1CC2COCNC2S1 + hydrogen atom ([H]) | 381 |
| C-H | [CH]1CSC2NCOCC12 + hydrogen atom ([H]) | 412 |
| C-H | C1NC2SCC[C]2CO1 + hydrogen atom ([H]) | 412 |
| C-H | [CH]1OCNC2SCCC12 + hydrogen atom ([H]) | 398 |

NC=CC=CN

| bond | radicals formed | bond dissociation enthalpy (kJ/mol) |
| --- | --- | --- |
| C-N | amino radical ([NH2]) + [CH]=CC=CN | 434 |
| C-C | [CH]=CN + [CH]=CN | 503 |
| N-H | [NH]C=CC=CN + hydrogen atom ([H]) | 330 |
| C-H | N[C]=CC=CN + hydrogen atom ([H]) | 451 |
| C-H | NC=[C]C=CN + hydrogen atom ([H]) | 426 |

CN(C)C=CCC(=O)O

| bond | radicals formed | bond dissociation enthalpy (kJ/mol) |
| --- | --- | --- |
| C-N | methyl radical ([CH3]) + C[N]C=CCC(=O)O | 274 |
| C-N | C[N]C + [CH]=CCC(=O)O | 401 |
| C-C | [CH]=CN(C)C + [CH2]C(=O)O | 408 |
| C-C | [CH2]C=CN(C)C + O=[C]O | 319 |
| C-O | CN(C)C=CC[C]=O + hydroxyl radical ([OH]) | 455 |
| C-H | [CH2]N(C)C=CCC(=O)O + hydrogen atom ([H]) | 381 |
| C-H | CN(C)[C]=CCC(=O)O + hydrogen atom ([H]) | 446 |
| C-H | CN(C)C=[C]CC(=O)O + hydrogen atom ([H]) | 466 |
| C-H | CN(C)C=C[CH]C(=O)O + hydrogen atom ([H]) | 318 |